Tautomers, calculated (isolated molecules, 298.15 K, from a machine-learned potential, ±0.5 kcal/mol)

| tautomer A | tautomer B | ΔH (A to B) (kcal/mol) | ΔG (A to B) (kcal/mol) |
| --- | --- | --- | --- |
| CC(=O)C1CCCC1N(C)C | C=C(O)C1CCCC1N(C)C | 9.9 | 10.4 |
| CC(=O)C1CCCC1N(C)C | CC(O)=C1CCCC1N(C)C | 4.0 | 4.7 |
| CC(=O)C1CCCC1O | CC(O)=C1CCCC1O | 8.8 | 9.5 |
| CC(=O)C1CCCC1O | C=C(O)C1CCCC1O | 12.5 | 13.0 |
| CC(=O)C1CCCC1OP(=O)(O)O | CC(O)=C1CCCC1OP(=O)(O)O | 9.9 | 9.7 |
| CC(=O)C1CCCC1OP(=O)(O)O | C=C(O)C1CCCC1OP(=O)(O)O | 11.8 | 13.2 |
| CC(=O)C1CCCC1O[N+](=O)[O-] | CC(O)=C1CCCC1O[N+](=O)[O-] | 8.5 | 8.4 |
| CC(=O)C1CCCC1O[N+](=O)[O-] | C=C(O)C1CCCC1O[N+](=O)[O-] | 12.1 | 12.3 |
| CC(=O)C1CCCC1S | C=C(O)C1CCCC1S | 11.3 | 11.9 |
| CC(=O)C1CCCC1S | CC(O)=C1CCCC1S | 7.1 | 8.2 |
| CC(=O)C1CCCC1S(C)(=O)=O | CC(O)=C1CCCC1S(C)(=O)=O | 6.3 | 7.1 |
| CC(=O)C1CCCC1S(C)(=O)=O | C=C(O)C1CCCC1S(C)(=O)=O | 10.0 | 11.3 |